Reaction energies, computed (isolated molecules, 298.15 K, ±0.8 kcal/mol)

reaction                                                       ΔH (kcal/mol)  Gibbs energy of reaction (kcal/mol)
Clc1cnc(-c2ccccc2)cn1 + ClCl → Clc1ncc(-c2ccccc2)nc1Cl + Cl    -28.3          -27.6
Clc1cnc(-c2ccccc2)cn1 + ClCl → Clc1cnc(-c2ccccc2)c(Cl)n1 + Cl  -26.8          -26.1